Reaction thermochemistry, calculated (isolated molecules, 298.15 K, from a machine-learned potential, ±0.6 kcal/mol)

reaction: type | heat of reaction (kcal/mol)
- CC(=O)CC(C)CF + methylamine (CN) -> CN=C(C)CC(C)CF + water (O): imine formation with methylamine | 0.1